Calculated forces (±0.009 eV/Å), one bond to hydrogen stretched or pressed. Atoms in the order of the SMILES, hydrogens last

molecule	bond	relaxed length (Å)	length (Å)	force on H, away from its neighbour (eV/Å)	energy above the relaxed shape (eV)
CC(C)(C)/C(O)=C/C(=O)CCCO	C3–H19	1.091	1.417	-4.457	0.985
COc1nccc(C(C)(C)C)n1	C1–H15	1.085	0.954	6.586	0.378